Effects of one substituent, calculated (isolated molecules, 298.15 K, from a machine-learned potential, ±0.02 eV)

Bond dissociation enthalpy

substituent	molecule	product	bond dissociation enthalpy (eV)
tert-butyl	CC(C)(C)CC(N)CN	CC(C)(C)C[C](N)CN + [H]	3.929
methoxycarbonyl	COC(=O)CC(N)CN	COC(=O)C[C](N)CN + [H]	3.910
nitro	NCC(N)C[N+](=O)[O-]	NC[C](N)C[N+](=O)[O-] + [H]	3.854
fluoro	NCC(N)CF	NC[C](N)CF + [H]	3.902
methylsulfonyl	CS(=O)(=O)CC(N)CN	CS(=O)(=O)C[C](N)CN + [H]	3.837
mercapto	NCC(N)CS	NC[C](N)CS + [H]	3.838
H	CC(N)CN	C[C](N)CN + [H]	3.916
trifluoromethoxy	NCC(N)COC(F)(F)F	NC[C](N)COC(F)(F)F + [H]	3.921
cyclobutyl	NCC(N)CC1CCC1	NC[C](N)CC1CCC1 + [H]	3.972
methoxy	COCC(N)CN	COC[C](N)CN + [H]	4.005
hydroxy	NCC(N)CO	NC[C](N)CO + [H]	3.983
carboxy	NCC(N)CC(=O)O	NC[C](N)CC(=O)O + [H]	4.026

substituent	molecule	product	bond dissociation enthalpy (eV)
mercapto	Sc1ccc2ccc(-c3ccccc3)nc2c1	Sc1c[c]c2ccc(-c3ccccc3)nc2c1 + [H]	4.895
H	c1ccc(-c2ccc3ccccc3n2)cc1	[c]1cccc2nc(-c3ccccc3)ccc12 + [H]	4.891
aminomethyl	NCc1ccc2ccc(-c3ccccc3)nc2c1	NCc1c[c]c2ccc(-c3ccccc3)nc2c1 + [H]	4.881
methyl	Cc1ccc2ccc(-c3ccccc3)nc2c1	Cc1c[c]c2ccc(-c3ccccc3)nc2c1 + [H]	4.885
methoxy	COc1ccc2ccc(-c3ccccc3)nc2c1	COc1c[c]c2ccc(-c3ccccc3)nc2c1 + [H]	4.895
chloro	Clc1ccc2ccc(-c3ccccc3)nc2c1	Clc1c[c]c2ccc(-c3ccccc3)nc2c1 + [H]	4.902
methylthio	CSc1ccc2ccc(-c3ccccc3)nc2c1	CSc1c[c]c2ccc(-c3ccccc3)nc2c1 + [H]	4.890
ethyl	CCc1ccc2ccc(-c3ccccc3)nc2c1	CCc1c[c]c2ccc(-c3ccccc3)nc2c1 + [H]	4.883
vinyl	C=Cc1ccc2ccc(-c3ccccc3)nc2c1	C=Cc1c[c]c2ccc(-c3ccccc3)nc2c1 + [H]	4.886
cyano	N#Cc1ccc2ccc(-c3ccccc3)nc2c1	N#Cc1c[c]c2ccc(-c3ccccc3)nc2c1 + [H]	4.916
fluoro	Fc1ccc2ccc(-c3ccccc3)nc2c1	Fc1c[c]c2ccc(-c3ccccc3)nc2c1 + [H]	4.910
hydroxymethyl	OCc1ccc2ccc(-c3ccccc3)nc2c1	OCc1c[c]c2ccc(-c3ccccc3)nc2c1 + [H]	4.886

Loss of water

substituent	molecule	product	reaction enthalpy (eV)
methylthio	CCCC(O)SC	CCC=CSC + O	0.468
hydroxy	CCCC(O)O	CCC=CO + O	0.689
methoxy	CCCC(O)OC	CCC=COC + O	0.662
carbamoyl	CCCC(O)C(N)=O	CCC=CC(N)=O + O	0.431
4-nitrophenyl	CCCC(O)c1ccc([N+](=O)[O-])cc1	CCC=Cc1ccc([N+](=O)[O-])cc1 + O	0.310
formyl	CCCC(O)C=O	CCC=CC=O + O	0.328